Bond dissociation enthalpy by substituent, computed (isolated molecules, 298.15 K, ±0.5 kcal/mol)

| substituent | molecule | product | bond dissociation enthalpy (kcal/mol) |
| --- | --- | --- | --- |
| benzyl | 2-benzylfuran, c1ccc(Cc2ccco2)cc1 | [c]1ccoc1Cc1ccccc1 + [H] | 120.4 |
| methyl | 2-methylfuran, Cc1ccco1 | Cc1[c]cco1 + [H] | 119.8 |
| phenyl | (2-furyl)benzene, c1ccc(-c2ccco2)cc1 | [c]1ccoc1-c1ccccc1 + [H] | 119.6 |
| methylthio | 2-methylthiofuran, CSc1ccco1 | CSc1[c]cco1 + [H] | 120.2 |
| ethynyl | 2-ethynylfuran, C#Cc1ccco1 | C#Cc1[c]cco1 + [H] | 120.5 |